Effects of one substituent, calculated (gas phase, 298.15 K, machine-learned potential, ±0.02 eV)

Bond dissociation enthalpy:

substituent,molecule,product,bond dissociation enthalpy (eV)
dimethylamino,C#Cc1ccc(N(C)C)s1,C#Cc1[c]cc(N(C)C)s1 + [H],5.022
methoxy,C#Cc1ccc(OC)s1,C#Cc1[c]cc(OC)s1 + [H],5.029
amino,C#Cc1ccc(N)s1,C#Cc1[c]cc(N)s1 + [H],5.030
benzyl,C#Cc1ccc(Cc2ccccc2)s1,C#Cc1[c]cc(Cc2ccccc2)s1 + [H],5.039
isopropyl,C#Cc1ccc(C(C)C)s1,C#Cc1[c]cc(C(C)C)s1 + [H],5.042
ethyl,C#Cc1ccc(CC)s1,C#Cc1[c]cc(CC)s1 + [H],5.043
4-methoxyphenyl,C#Cc1ccc(-c2ccc(OC)cc2)s1,C#Cc1[c]cc(-c2ccc(OC)cc2)s1 + [H],5.044
propargyl,C#CCc1ccc(C#C)s1,C#CCc1c[c]c(C#C)s1 + [H],5.047
bromo,C#Cc1ccc(Br)s1,C#Cc1[c]cc(Br)s1 + [H],5.047
chloro,C#Cc1ccc(Cl)s1,C#Cc1[c]cc(Cl)s1 + [H],5.052
hydroxymethyl,C#Cc1ccc(CO)s1,C#Cc1[c]cc(CO)s1 + [H],5.053
H,C#Cc1cccs1,C#Cc1[c]ccs1 + [H],5.054
carbamoyl,C#Cc1ccc(C(N)=O)s1,C#Cc1[c]cc(C(N)=O)s1 + [H],5.055
acetyl,C#Cc1ccc(C(C)=O)s1,C#Cc1[c]cc(C(C)=O)s1 + [H],5.055
methoxycarbonyl,C#Cc1ccc(C(=O)OC)s1,C#Cc1[c]cc(C(=O)OC)s1 + [H],5.070

Deprotonation enthalpy:

substituent,molecule,product,deprotonation enthalpy (eV)
chloromethyl,NCC(CO)CCCl,NCC(C[O-])CCCl,15.859
4-methylphenyl,Cc1ccc(CC(CN)CO)cc1,Cc1ccc(CC(CN)C[O-])cc1,15.915
propargyl,C#CCCC(CN)CO,C#CCCC(CN)C[O-],15.983
dimethylphosphino,CP(C)CC(CN)CO,CP(C)CC(CN)C[O-],16.030
isopropyl,CC(C)CC(CN)CO,CC(C)CC(CN)C[O-],16.067
ethyl,CCCC(CN)CO,CCCC(CN)C[O-],16.139
H,CC(CN)CO,CC(CN)C[O-],16.175
methoxymethyl,COCCC(CN)CO,COCCC(CN)C[O-],16.179
dimethylamino,CN(C)CC(CN)CO,CN(C)CC(CN)C[O-],16.235

Proton affinity:

substituent,molecule,product,proton affinity (eV)
cyano,CC(=O)c1cnc(C#N)cn1,CC(=O)c1cnc(C#N)c[nH+]1,8.653
methylsulfonyl,CC(=O)c1cnc(S(C)(=O)=O)cn1,CC(=O)c1cnc(S(C)(=O)=O)c[nH+]1,8.888
carboxy,CC(=O)c1cnc(C(=O)O)cn1,CC(=O)c1cnc(C(=O)O)c[nH+]1,8.931
chloro,CC(=O)c1cnc(Cl)cn1,CC(=O)c1cnc(Cl)c[nH+]1,8.961
formyl,CC(=O)c1cnc(C=O)cn1,CC(=O)c1cnc(C=O)c[nH+]1,8.962
H,CC(=O)c1cnccn1,CC(=O)c1cncc[nH+]1,9.140
ethynyl,C#Cc1cnc(C(C)=O)cn1,C#Cc1c[nH+]c(C(C)=O)cn1,9.143
mercapto,CC(=O)c1cnc(S)cn1,CC(=O)c1cnc(S)c[nH+]1,9.200
acetoxy,CC(=O)Oc1cnc(C(C)=O)cn1,CC(=O)Oc1c[nH+]c(C(C)=O)cn1,9.256
vinyl,C=Cc1cnc(C(C)=O)cn1,C=Cc1c[nH+]c(C(C)=O)cn1,9.323
ethyl,CCc1cnc(C(C)=O)cn1,CCc1c[nH+]c(C(C)=O)cn1,9.347
hydroxymethyl,CC(=O)c1cnc(CO)cn1,CC(=O)c1cnc(CO)c[nH+]1,9.348
isopropyl,CC(=O)c1cnc(C(C)C)cn1,CC(=O)c1cnc(C(C)C)c[nH+]1,9.377
methylthio,CSc1cnc(C(C)=O)cn1,CSc1c[nH+]c(C(C)=O)cn1,9.378
tert-butyl,CC(=O)c1cnc(C(C)(C)C)cn1,CC(=O)c1cnc(C(C)(C)C)c[nH+]1,9.429
phenyl,CC(=O)c1cnc(-c2ccccc2)cn1,CC(=O)c1cnc(-c2ccccc2)c[nH+]1,9.433
cyclopropyl,CC(=O)c1cnc(C2CC2)cn1,CC(=O)c1cnc(C2CC2)c[nH+]1,9.433
aminomethyl,CC(=O)c1cnc(CN)cn1,CC(=O)c1cnc(CN)c[nH+]1,9.479
amino,CC(=O)c1cnc(N)cn1,CC(=O)c1cnc(N)c[nH+]1,9.491
dimethylamino,CC(=O)c1cnc(N(C)C)cn1,CC(=O)c1cnc(N(C)C)c[nH+]1,9.733